Tautomeric equilibria (computed, gas phase, 298.15 K, ±1.9 kJ/mol):

| tautomer A | tautomer B | ΔH (A to B) (kJ/mol) | ΔG (A to B) (kJ/mol) |
| --- | --- | --- | --- |
| [O-][N+](O)=C[SiH2]c1ccco1 | O=[N+]([O-])C[SiH2]c1ccco1 | -40.0 | -40.6 |